Geometry (computed, isolated molecules, Å, at the energy minimum)

27
C9H16F2
H -1.8879 1.2769 0.1287
C 0.1221 -2.3284 0.8882
C 0.8677 -0.4326 -0.6281
H 0.2469 0.1521 2.0008
C -0.6117 0.0295 1.3312
C -0.9871 1.3823 0.7387
H 1.1063 -1.1330 -1.4289
C 0.3655 -3.4500 -0.1127
H -1.1312 -1.1441 -0.3777
H -0.4825 4.0000 0.0681
F -1.2904 3.1742 -1.5446
H -0.6826 -2.6222 1.5670
C 0.4994 0.9189 -1.2318
H 0.5405 -4.3958 0.3979
H 1.2330 -3.2507 -0.7397
H -0.3601 0.7997 -1.8961
F 0.8048 3.7841 -1.4285
H -1.2199 2.0938 1.5346
H 1.3215 1.3032 -1.8350
H 1.0121 -2.1884 1.5094
H 1.7736 -0.3263 -0.0199
H -1.4334 -0.3535 1.9397
C 0.1404 1.9202 -0.1384
C -0.2470 -0.9903 0.2546
H 1.0221 2.0894 0.4897
H -0.4972 -3.5790 -0.7675
C -0.2249 3.2700 -0.6998
SMILES: CC[C@@H]1CC[C@@H](C(F)F)CC1

25
C9H12N2O2
C -0.2791 1.6968 -1.0180
H -1.4790 2.4498 -2.6561
H 0.0057 -0.3419 -0.8027
C -1.3315 1.9270 0.0295
H -2.0819 1.1494 0.1331
H 1.8376 1.5140 0.5665
N -2.4022 -0.5680 -2.5267
C -1.7482 0.3853 -2.5092
C 1.3306 -2.7417 1.6519
H 0.7897 -4.7758 1.8925
H 0.3900 2.5596 -1.0367
O 1.0270 -1.6862 0.8512
C 1.6511 -0.4796 1.1346
H -0.4842 -3.7509 1.1800
H -2.1116 3.1201 1.5829
C 0.5825 -3.9605 1.2095
C -1.3528 2.9940 0.8249
H -0.0906 1.4664 -3.1534
H 2.3441 -0.4726 1.9564
H -0.6039 3.7711 0.7380
C 1.3636 0.5657 0.3604
O 2.0983 -2.6761 2.5716
N 0.5395 0.5178 -0.7632
C -0.8884 1.5664 -2.4192
H 0.8936 -4.2300 0.2021
SMILES: C=C[C@H](CC#N)N/C=C\OC(C)=O

26
C10H12N2OS
S -1.2368 -3.2905 -0.5925
C 1.4961 -1.8150 -0.6369
C -0.9926 -1.6693 -0.6338
C 2.7449 -1.2341 -0.6761
C -2.2159 -0.7686 -0.5833
C 0.4697 0.3561 -0.7505
H -3.0893 -1.3693 -0.8241
H -3.2960 2.3264 2.4648
H 4.1824 1.6821 -1.0990
N 4.1295 0.7459 -0.7383
H 3.6323 -1.8531 -0.6443
H -0.3951 1.0043 -0.7781
H -2.1460 0.0562 -1.2896
H 1.4006 -2.8901 -0.5797
H -2.4617 -0.8072 1.5147
H -1.5838 2.0207 2.7244
H 1.8069 2.0211 -0.8458
C 1.7221 0.9437 -0.7886
C -2.3716 1.1556 0.9582
N -2.3622 -0.1836 0.7337
C 0.3251 -1.0388 -0.6730
H -2.7620 0.7400 3.0611
C -2.5195 1.5691 2.4004
H 4.8937 0.1635 -1.0317
O -2.2493 1.9751 0.0617
C 2.8785 0.1599 -0.7539
SMILES: CC(=O)NCC(=S)c1ccc(N)cc1

17
C6H7NO3
C -1.3734 -1.2618 0.0538
N -1.6594 -0.7913 -3.3422
C -0.0459 -1.0450 0.6019
O 2.0613 -0.2017 1.9075
O -1.1745 -0.8792 1.4252
H -3.1010 -0.1877 -0.6058
H 0.6232 -1.8474 0.8731
C -2.0321 -0.2189 -0.8142
C 1.6858 0.4634 0.9858
H -1.7220 -2.2784 -0.0830
C -1.8324 -0.5264 -2.2306
O 0.6002 0.1278 0.2212
H 2.5537 1.6405 -0.5563
H 1.5627 2.5408 0.5815
H -1.6105 0.7593 -0.5974
C 2.2923 1.7381 0.4948
H 3.1719 1.9679 1.0847
SMILES: CC(=O)O[C@H]1O[C@H]1CC#N

15
C2H7NO4S
O -1.8897 -2.1548 1.5883
H -1.5299 0.7607 -1.5792
H 2.1009 1.2773 0.3982
O -1.4861 -0.3079 0.1168
C 0.2895 1.2511 -0.5708
H -0.3401 -0.5550 -1.5843
S -0.8331 -1.5193 0.9097
H 0.6271 1.7700 -1.4723
H 1.8371 -0.0950 -0.4435
C -0.7683 0.2535 -0.9934
N 1.3941 0.5990 0.1475
O 0.0404 -0.7929 1.9595
H -0.1582 1.9876 0.0949
H 0.7099 -0.2508 1.4298
O 0.0064 -2.2234 -0.0010
SMILES: NCCOS(=O)(=O)O

21
C6H12NPS
C 1.1204 -0.5941 1.9300
H 0.3867 -1.5668 -0.8469
C 0.1125 1.1288 -0.4072
H 0.7749 0.6090 -2.9445
H 1.3480 -0.7002 2.9904
S -1.0454 -0.9762 -2.6714
H -0.1595 2.0011 2.0798
C 0.5149 -0.3673 -3.3413
H -1.3043 -1.9564 -0.5516
C -0.8705 1.2869 2.4961
H -0.7073 1.2073 3.5703
C -0.6316 -1.1852 -0.9261
N 0.8899 1.9614 -0.6179
H -1.8849 1.6517 2.3394
H -1.8316 0.4395 -0.2049
C -0.8172 0.0634 -0.0564
P -0.6937 -0.3833 1.7625
H 1.4434 -1.5067 1.4312
H 1.6745 0.2567 1.5316
H 1.3141 -1.0796 -3.1475
H 0.3667 -0.2899 -4.4159
SMILES: CSC[C@H](C#N)P(C)C